## Computed tautomeric equilibria (isolated molecules, 298.15 K, machine-learned potential, ±0.3 kcal/mol)

| tautomer A | tautomer B | ΔH (A to B) (kcal/mol) | ΔG (A to B) (kcal/mol) |
| --- | --- | --- | --- |
| O=C=C(O)CF | O=CC(=O)CF | -14.1 | -14.0 |
| O=C=C(O)CF | O=CC(O)=CF | -14.7 | -13.8 |